# Computed bond strengths of ON=CCNC1CCC1 (gas phase, 298.15 K, ±0.5 kcal/mol)

| bond | radicals formed | bond dissociation enthalpy (kcal/mol) |
| --- | --- | --- |
| C-H | ON=[C]CNC1CCC1 + hydrogen atom, [H] | 104.2 |
| C-H | ON=CCNC1[CH]CC1 + hydrogen atom, [H] | 101.2 |
| C-H | ON=CCNC1C[CH]C1 + hydrogen atom, [H] | 100.4 |
| N-H | ON=CC[N]C1CCC1 + hydrogen atom, [H] | 94.2 |
| C-H | ON=CCN[C]1CCC1 + hydrogen atom, [H] | 92.9 |
| C-C | [CH]=NO + [CH2]NC1CCC1 | 89.1 |
| C-N | [NH]CC=NO + [CH]1CCC1 | 85.8 |
| O-H | [O]N=CCNC1CCC1 + hydrogen atom, [H] | 84.0 |
| C-H | ON=C[CH]NC1CCC1 + hydrogen atom, [H] | 76.1 |
| C-N | [CH2]C=NO + [NH]C1CCC1 | 67.9 |
| N-O | hydroxyl radical, [OH] + [N]=CCNC1CCC1 | 61.8 |